# Conformers of CCOc1cc(CN)cc(C(=O)NCO)c1 (calculated, gas phase, atoms numbered as in the SMILES, hydrogens last, machine-learned potential, ±0.004 eV)

conformer  shape                                                                                                                            ΔE (eV)
1          C1-C2-O3-C4 180°; C2-O3-C4-C5 -1°; C5-C6-C7-N8 -43°; C6-C7-N8-H25 -67°; C9-C10-C11-O12 21°; hydrogen bond O15-H···O12 2.26 Å     0.000
2          C1-C2-O3-C4 -179°; C2-O3-C4-C5 -1°; C5-C6-C7-N8 154°; C6-C7-N8-H25 -67°; C9-C10-C11-O12 161°; hydrogen bond O15-H···O12 2.26 Å   0.024
3          C1-C2-O3-C4 -179°; C2-O3-C4-C5 -1°; C5-C6-C7-N8 -150°; C6-C7-N8-H25 -174°; C9-C10-C11-O12 23°; hydrogen bond O15-H···O12 2.26 Å  0.054
4          C1-C2-O3-C4 180°; C2-O3-C4-C5 -180°; C5-C6-C7-N8 33°; C6-C7-N8-H25 -174°; C9-C10-C11-O12 -17°; hydrogen bond O15-H···O12 2.29 Å  0.068
5          C1-C2-O3-C4 77°; C2-O3-C4-C5 7°; C5-C6-C7-N8 142°; C6-C7-N8-H25 174°; C9-C10-C11-O12 -161°; hydrogen bond O15-H···O12 2.26 Å     0.073